# Electron affinities of radicals (calculated, isolated molecules, 298.15 K, from a machine-learned potential, ±0.5 kcal/mol)

radical: anion; electron affinity (kcal/mol)
C=C=CCC[NH]: C=C=CCC[NH-]; 22.0
[O]NC1CCCOOC1: [O-]NC1CCCOOC1; 16.7
O[N]C1CCCOOC1: O[N-]C1CCCOOC1; 15.3
[CH2]C(=O)NC1CCN(CN)CC1: [CH2-]C(=O)NC1CCN(CN)CC1; 38.0
CC(=O)[N]C1CCN(CN)CC1: CC(=O)[N-]C1CCN(CN)CC1; 65.1
CC(=O)NC1CCN(C[NH])CC1: CC(=O)NC1CCN(C[NH-])CC1; 28.3
[O]c1ncc(F)cn1: [O-]c1ncc(F)cn1; 75.0
[CH2]S(=O)C1CO1: [CH2-]S(=O)C1CO1; 45.2
CS(=O)[C]1CO1: CS(=O)[C-]1CO1; 42.9
[CH2]S(=O)C(O)(C#N)CO: [CH2-]S(=O)C(O)(C#N)CO; 63.6